# Bond lengths and angles, computed (gas phase, atoms numbered as in the SMILES, hydrogens last)

## O=S(=O)(C1CCCCCCC1)[C@]12CCCC[C@H]1CCN2

{"bond": "O1=S2", "length_angstrom": 1.445}
{"bond": "S2=O3", "length_angstrom": 1.443}
{"bond": "S2-C4", "length_angstrom": 1.810}
{"bond": "C4-C5", "length_angstrom": 1.539}
{"bond": "C5-C6", "length_angstrom": 1.534}
{"bond": "C6-C7", "length_angstrom": 1.537}
{"bond": "C7-C8", "length_angstrom": 1.534}
{"bond": "C8-C9", "length_angstrom": 1.529}
{"bond": "C9-C10", "length_angstrom": 1.526}
{"bond": "C10-C11", "length_angstrom": 1.538}
{"bond": "S2-C12", "length_angstrom": 1.866}
{"bond": "C12-C13", "length_angstrom": 1.529}
{"bond": "C13-C14", "length_angstrom": 1.524}
{"bond": "C14-C15", "length_angstrom": 1.521}
{"bond": "C15-C16", "length_angstrom": 1.520}
{"bond": "C16-C17", "length_angstrom": 1.530}
{"bond": "C17-C18", "length_angstrom": 1.532}
{"bond": "C18-C19", "length_angstrom": 1.537}
{"bond": "C19-N20", "length_angstrom": 1.477}
{"bond": "C11-C4", "length_angstrom": 1.527}
{"bond": "C17-C12", "length_angstrom": 1.543}
{"bond": "N20-C12", "length_angstrom": 1.439}

{"angle": "O1-S2-O3", "value_degrees": 119.2}
{"angle": "O1-S2-C4", "value_degrees": 107.2}
{"angle": "O1-S2-C12", "value_degrees": 107.7}
{"angle": "O3-S2-C4", "value_degrees": 106.8}
{"angle": "O3-S2-C12", "value_degrees": 107.6}
{"angle": "C4-S2-C12", "value_degrees": 108.1}
{"angle": "S2-C4-C5", "value_degrees": 107.5}
{"angle": "S2-C4-C11", "value_degrees": 111.2}
{"angle": "C5-C4-C11", "value_degrees": 115.7}
{"angle": "C4-C5-C6", "value_degrees": 118.4}
{"angle": "C5-C6-C7", "value_degrees": 117.6}
{"angle": "C6-C7-C8", "value_degrees": 116.8}
{"angle": "C7-C8-C9", "value_degrees": 116.1}
{"angle": "C8-C9-C10", "value_degrees": 115.1}

## CC(C)(C)c1cccc(N(C(=O)c2cnncn2)[Si](C)(C)C)c1

{"bond": "C1-C2", "length_angstrom": 1.526}
{"bond": "C2-C3", "length_angstrom": 1.533}
{"bond": "C2-C4", "length_angstrom": 1.534}
{"bond": "C2-C5", "length_angstrom": 1.524}
{"bond": "C5:C6", "length_angstrom": 1.393}
{"bond": "C6:C7", "length_angstrom": 1.395}
{"bond": "C7:C8", "length_angstrom": 1.385}
{"bond": "C8:C9", "length_angstrom": 1.391}
{"bond": "C9-N10", "length_angstrom": 1.431}
{"bond": "N10-C11", "length_angstrom": 1.361}
{"bond": "C11=O12", "length_angstrom": 1.223}
{"bond": "C11-C13", "length_angstrom": 1.507}
{"bond": "C13:C14", "length_angstrom": 1.398}
{"bond": "C14:N15", "length_angstrom": 1.325}
{"bond": "N15:N16", "length_angstrom": 1.336}
{"bond": "N16:C17", "length_angstrom": 1.328}
{"bond": "C17:N18", "length_angstrom": 1.339}
{"bond": "N10-Si19", "length_angstrom": 1.796}
{"bond": "Si19-C20", "length_angstrom": 1.860}
{"bond": "Si19-C21", "length_angstrom": 1.855}
{"bond": "Si19-C22", "length_angstrom": 1.858}
{"bond": "C9:C23", "length_angstrom": 1.388}
{"bond": "C23:C5", "length_angstrom": 1.399}
{"bond": "N18:C13", "length_angstrom": 1.322}

{"angle": "C1-C2-C3", "value_degrees": 108.4}
{"angle": "C1-C2-C4", "value_degrees": 108.4}
{"angle": "C1-C2-C5", "value_degrees": 112.1}
{"angle": "C3-C2-C4", "value_degrees": 109.4}
{"angle": "C3-C2-C5", "value_degrees": 109.6}
{"angle": "C4-C2-C5", "value_degrees": 108.9}
{"angle": "C2-C5-C6", "value_degrees": 123.3}
{"angle": "C2-C5-C23", "value_degrees": 119.2}
{"angle": "C6-C5-C23", "value_degrees": 117.6}
{"angle": "C5-C6-C7", "value_degrees": 120.9}
{"angle": "C6-C7-C8", "value_degrees": 120.8}
{"angle": "C7-C8-C9", "value_degrees": 118.9}
{"angle": "C8-C9-N10", "value_degrees": 120.5}
{"angle": "C8-C9-C23", "value_degrees": 120.2}

## C#CCC(O)(O)[N+](=O)[O-]

{"bond": "C1#C2", "length_angstrom": 1.204}
{"bond": "C2-C3", "length_angstrom": 1.457}
{"bond": "C3-C4", "length_angstrom": 1.520}
{"bond": "C4-O5", "length_angstrom": 1.365}
{"bond": "C4-O6", "length_angstrom": 1.368}
{"bond": "C4-N7", "length_angstrom": 1.575}
{"bond": "N7=O8", "length_angstrom": 1.209}
{"bond": "N7-O9", "length_angstrom": 1.225}

{"angle": "C1-C2-C3", "value_degrees": 177.5}
{"angle": "C2-C3-C4", "value_degrees": 112.0}
{"angle": "C3-C4-O5", "value_degrees": 114.6}
{"angle": "C3-C4-O6", "value_degrees": 108.4}
{"angle": "C3-C4-N7", "value_degrees": 106.9}
{"angle": "O5-C4-O6", "value_degrees": 111.9}
{"angle": "O5-C4-N7", "value_degrees": 106.7}
{"angle": "O6-C4-N7", "value_degrees": 108.1}
{"angle": "C4-N7-O8", "value_degrees": 116.8}
{"angle": "C4-N7-O9", "value_degrees": 116.9}
{"angle": "O8-N7-O9", "value_degrees": 126.3}